A relaxed molecule, calculated positions (nm). Atoms in the order of the SMILES, hydrogens last

**NCC(=O)CC(=O)C(=O)O**

Double bonds: C3=O4, C6=O7, C8=O9

Angles: N1–C2–C3 116°, C2–C3–O4 123°, C2–C3–C5 116°, O4–C3–C5 120°, C3–C5–C6 109°, C5–C6–O7 126°, C5–C6–C8 115°, O7–C6–C8 119°, C6–C8–O9 122°, C6–C8–O10 113°, O9–C8–O10 125°

atom x y z
N1 -0.1469 0.2029 -0.1766
C2 -0.0800 0.1725 -0.0526
C3 -0.0725 0.0260 -0.0152
O4 -0.1131 -0.0626 -0.0866
C5 -0.0110 -0.0064 0.1205
C6 0.0604 -0.1378 0.1118
O7 0.0337 -0.2370 0.1754
C8 0.1770 -0.1429 0.0120
O9 0.2124 -0.0461 -0.0495
O10 0.2337 -0.2625 0.0035
H11 -0.1017 0.1536 -0.2525
H12 -0.2418 0.1680 -0.1741
H13 0.0230 0.2089 -0.0558
H14 -0.1280 0.2256 0.0301
H15 0.0591 0.0718 0.1497
H16 -0.0901 -0.0137 0.1949
H17 0.1855 -0.3205 0.0648